A relaxed molecule: computed positions (Å); atoms in the order of the SMILES, hydrogens last

N#C[C@H](Br)c1ccccc1:

atom x y z
N1 -0.291 -2.763 2.564
C2 0.298 -2.238 1.719
C3 1.014 -1.568 0.641
Br4 2.779 -1.037 1.335
C5 0.287 -0.384 0.078
C6 0.523 -0.023 -1.247
C7 -0.117 1.081 -1.792
C8 -0.996 1.829 -1.014
C9 -1.233 1.468 0.307
C10 -0.593 0.363 0.856
H11 1.244 -2.291 -0.137
H12 1.214 -0.603 -1.846
H13 0.068 1.356 -2.821
H14 -1.497 2.687 -1.438
H15 -1.918 2.044 0.912
H16 -0.782 0.079 1.883

Triple bond: N1#C2
Aromatic bonds: C5:C6, C5:C10, C6:C7, C7:C8, C8:C9, C9:C10

C3 [C@H]: H11, Br4, C5 anticlockwise seen from C2